Bond lengths and angles of CC(=O)[C@@]1(O)Cc2ocnc2[C@@H](SC[C@H]2NCC[C@]2(C)O)C1 (computed, gas phase, atoms numbered as in the SMILES, hydrogens last)

| bond | length (Å) |
| --- | --- |
| C1-C2 | 1.502 |
| C2=O3 | 1.213 |
| C2-C4 | 1.530 |
| C4-O5 | 1.406 |
| C4-C6 | 1.548 |
| C6-C7 | 1.479 |
| C7:O8 | 1.367 |
| O8:C9 | 1.356 |
| C9:N10 | 1.289 |
| N10:C11 | 1.393 |
| C11-C12 | 1.489 |
| C12-S13 | 1.811 |
| S13-C14 | 1.810 |
| C14-C15 | 1.531 |
| C15-N16 | 1.461 |
| N16-C17 | 1.477 |
| C17-C18 | 1.541 |
| C18-C19 | 1.538 |
| C19-C20 | 1.510 |
| C19-O21 | 1.424 |
| C12-C22 | 1.533 |
| C22-C4 | 1.537 |
| C11:C7 | 1.348 |
| C19-C15 | 1.536 |
| C1-H23 | 1.085 |
| C1-H24 | 1.088 |
| C1-H25 | 1.091 |
| O5-H26 | 0.969 |
| C6-H27 | 1.090 |
| C6-H28 | 1.092 |
| C9-H29 | 1.075 |
| C12-H30 | 1.091 |
| C14-H31 | 1.090 |
| C14-H32 | 1.091 |
| C15-H33 | 1.092 |
| N16-H34 | 1.012 |
| C17-H35 | 1.093 |
| C17-H36 | 1.089 |
| C18-H37 | 1.090 |
| C18-H38 | 1.087 |
| C20-H39 | 1.089 |
| C20-H40 | 1.089 |
| C20-H41 | 1.089 |
| O21-H42 | 0.965 |
| C22-H43 | 1.090 |
| C22-H44 | 1.092 |

| angle | value (degrees) |
| --- | --- |
| C1-C2-O3 | 121.9 |
| C1-C2-C4 | 119.5 |
| O3-C2-C4 | 118.6 |
| C2-C4-O5 | 108.7 |
| C2-C4-C6 | 108.8 |
| C2-C4-C22 | 110.5 |
| O5-C4-C6 | 109.1 |
| O5-C4-C22 | 108.4 |
| C6-C4-C22 | 111.3 |
| C4-C6-C7 | 106.9 |
| C6-C7-O8 | 122.8 |
| C6-C7-C11 | 128.8 |
| O8-C7-C11 | 108.4 |
| C7-O8-C9 | 103.5 |